**Heats of reaction, computed (isolated molecules, 298.15 K, machine-learned potential, ±0.7 kcal/mol)**

reaction	ΔH (kcal/mol)	ΔG (kcal/mol)
CCCNC(=O)CN(C)C + methane (C) ⇌ CCCNC(C)=O + trimethylamine (CN(C)C)	5.6	2.8
CCCNC(=O)CN(C)C + methane (C) ⇌ ethane (CC) + CCNC(=O)CN(C)C	2.9	1.7
CCCNC(=O)CN(C)C + chlorine (ClCl) ⇌ CC(Cl)CNC(=O)CN(C)C + hydrogen chloride (Cl)	-33.3	-32.4
CCCNC(=O)CN(C)C + water (O) ⇌ CCCN + CN(C)CC(=O)O	9.1	7.7
CCCNC(=O)CNC(C)=O + chlorine (ClCl) ⇌ CCC(Cl)NC(=O)CNC(C)=O + hydrogen chloride (Cl)	-32.4	-31.6
CCCNC(=O)CNC(C)=O + methane (C) ⇌ CCCNC=O + CCNC(C)=O	10.6	6.9
CCCNC(=O)CNC(C)=O + water (O) ⇌ CC(=O)NCC(=O)O + CCCN	8.9	6.4
CCCNC(=O)CNC(C)=O + chlorine (ClCl) ⇌ CC(=O)NCC(=O)NCC(C)Cl + hydrogen chloride (Cl)	-32.4	-31.0
CCCNC(=O)COC(C)=O + methane (C) ⇌ ethane (CC) + CCCNC(=O)COC=O	10.2	10.1
CCCNC(=O)COC(C)=O + chlorine (ClCl) ⇌ CCCNC(=O)COC(=O)CCl + hydrogen chloride (Cl)	-23.4	-21.8
CCCNC(=O)COC(C)=O + methane (C) ⇌ CCCNC(C)=O + methyl acetate (COC(C)=O)	3.6	0.5
CCCNC(=O)COC(C)=O + water (O) ⇌ CC(=O)OCC(=O)O + CCCN	8.3	7.2